# Calculated binding of pairs of molecules (gas phase, best geometry found, against the relaxed molecules far apart, from a machine-learned potential, ±0.1 kcal/mol)

pair: interaction energy (kcal/mol)
- neopentane, CC(C)(C)C with neopentane, CC(C)(C)C: -1.7
- CBCC with hydrogen bromide, Br: -2.1
- PCC1CC1 with ethylene oxide, C1CO1: -3.7
- ammonia, N with methyl formate, COC=O: -4.1
- CSSCC=O with benzene, c1ccccc1: -4.9
- C#CCC(=N)S with benzonitrile, N#Cc1ccccc1: -5.1
- SC1C=CC=C1 with N-methylacetamide, CNC(C)=O: -5.3
- N=C/C=C/S with water, O: -7.2
- aniline, Nc1ccccc1 with aniline, Nc1ccccc1: -7.5
- O[C@@H]1CO1 with formamide, NC=O: -10.6
- phenol, Oc1ccccc1 with uracil, O=c1cc[nH]c(=O)[nH]1: -11.8
- NC(=O)CBr with uracil, O=c1cc[nH]c(=O)[nH]1: -13.4

15
CBCC and Br, interaction energy -2.1 kcal/mol
C 2.037 -0.170 0.861
B 0.515 -0.190 0.529
C -0.039 -0.219 -0.927
C -1.484 -0.670 -1.124
H 2.685 0.022 0.008
H 2.283 -1.171 1.239
H 2.286 0.513 1.673
H -0.263 -0.173 1.449
H 0.642 -0.766 -1.585
H 0.069 0.830 -1.251
H -1.610 -1.712 -0.831
H -1.801 -0.579 -2.161
H -2.165 -0.075 -0.516
Br -1.802 2.835 1.166
H -1.352 1.525 1.471

21
PCC1CC1 and C1CO1, interaction energy -3.7 kcal/mol
P -0.899 -1.531 -0.949
C -1.385 0.247 -0.746
C -0.437 1.146 -1.494
C -0.217 2.550 -1.008
C 0.867 1.518 -0.847
H -2.055 -2.111 -0.376
H -1.368 -1.704 -2.272
H -1.314 0.458 0.322
H -2.415 0.412 -1.060
H -0.414 1.008 -2.568
H -0.754 2.852 -0.120
H -0.071 3.329 -1.741
H 1.039 1.133 0.148
H 1.745 1.605 -1.467
C 1.644 -1.210 1.686
C 0.620 -1.994 2.368
O 0.377 -0.630 2.013
H 2.478 -0.819 2.253
H 1.802 -1.369 0.627
H 0.050 -2.716 1.798
H 0.708 -2.176 3.431